Computed tautomers (gas phase, 298.15 K, ±1.5 kJ/mol)

tautomer A	tautomer B	ΔH (A to B) (kJ/mol)	ΔG (A to B) (kJ/mol)
C#CC=C=O	C#CC#CO	117.3	117.3
O=C(O)C1COOO1	OC(O)=C1COOO1	103.8	100.7
C=Cc1ccc(S)nn1	C=Cc1ccc(=S)[nH]n1	-22.5	-20.5
C=Cc1ccc(S)nn1	CC=C1C=CC(=S)N=N1	82.7	82.7
O=C1NCC1C1CC1	OC1=C(C2CC2)CN1	129.7	129.2
O=C1NCC1C1CC1	OC1=NCC1C1CC1	67.5	69.0
CNc1n[nH]cc1O	CNC1N=NC=C1O	99.9	103.1
CNc1n[nH]cc1O	CNC1N=NCC1=O	86.9	87.7
CNc1n[nH]cc1O	CNC1=NNCC1=O	17.3	18.7
CNc1n[nH]cc1O	CNC1=NN=CC1O	64.8	65.0
CC(=O)c1nccnn1	C=C(O)c1nccnn1	15.8	19.8
COOC(=O)CC(C)=O	C=C(O)CC(=O)OOC	40.8	45.9
COOC(=O)CC(C)=O	COOC(=O)C=C(C)O	-9.6	-3.9
COOC(=O)CC(C)=O	C=C(O)C=C(O)OOC	115.6	119.8
COOC(=O)CC(C)=O	COOC(O)=CC(C)=O	23.7	27.0